Isomers (calculated, isolated molecules, 298.15 K, ±1.2 kJ/mol)

**C12H15N3O3S2**

isomer	ΔH relative to the lowest isomer listed (kJ/mol)
O=C(Oc1nncs1)[C@H]1SCC[C@H]2N[C@@H]3OCC[C@@H]3[C@@H]21	0
O=C(Oc1nncs1)[C@H]1SCC[C@H]2N[C@H]3OCC[C@H]3[C@H]21	20
O=C(Oc1nncs1)[C@H]1SCC[C@H]2N[C@H]3OCC[C@@H]3[C@H]21	74
O=C(Oc1nncs1)[C@H]1SCC[C@H]2N[C@H]3OCC[C@@H]3[C@@H]21	100

**C9H15F3N2O3S**

isomer	ΔH relative to the lowest isomer listed (kJ/mol)
CS(=O)(=O)[C@H]1[C@H]2NCN[C@H]2CC[C@H]1OC(F)(F)F	0
CS(=O)(=O)[C@H]1[C@H]2NCN[C@H]2CC[C@@H]1OC(F)(F)F	4
CS(=O)(=O)[C@H]1[C@H]2NCN[C@@H]2CC[C@@H]1OC(F)(F)F	10
CS(=O)(=O)[C@H]1[C@H]2NCN[C@@H]2CC[C@H]1OC(F)(F)F	16